# Bond dissociation enthalpy by substituent (computed, gas phase, 298.15 K, machine-learned potential, ±2 kJ/mol)

{"substituent": "mercapto", "molecule": "NCCc1cccc(S)c1", "product": "NCCc1[c]ccc(S)c1 + [H]", "bond_dissociation_enthalpy_kj_per_mol": 473.6}
{"substituent": "methoxycarbonyl", "molecule": "COC(=O)c1cccc(CCN)c1", "product": "COC(=O)c1cc[c]c(CCN)c1 + [H]", "bond_dissociation_enthalpy_kj_per_mol": 471.7}
{"substituent": "H", "molecule": "NCCc1ccccc1", "product": "NCCc1[c]cccc1 + [H]", "bond_dissociation_enthalpy_kj_per_mol": 470.3}
{"substituent": "4-fluorophenyl", "molecule": "NCCc1cccc(-c2ccc(F)cc2)c1", "product": "NCCc1[c]ccc(-c2ccc(F)cc2)c1 + [H]", "bond_dissociation_enthalpy_kj_per_mol": 471.4}
{"substituent": "propargyl", "molecule": "C#CCc1cccc(CCN)c1", "product": "C#CCc1cc[c]c(CCN)c1 + [H]", "bond_dissociation_enthalpy_kj_per_mol": 472.1}
{"substituent": "formyl", "molecule": "NCCc1cccc(C=O)c1", "product": "NCCc1[c]ccc(C=O)c1 + [H]", "bond_dissociation_enthalpy_kj_per_mol": 471.4}
{"substituent": "isopropyl", "molecule": "CC(C)c1cccc(CCN)c1", "product": "CC(C)c1cc[c]c(CCN)c1 + [H]", "bond_dissociation_enthalpy_kj_per_mol": 471.5}
{"substituent": "nitro", "molecule": "NCCc1cccc([N+](=O)[O-])c1", "product": "NCCc1[c]ccc([N+](=O)[O-])c1 + [H]", "bond_dissociation_enthalpy_kj_per_mol": 474.3}

{"substituent": "methylsulfonyl", "molecule": "CS(=O)(=O)COc1cccc(C(F)(F)F)c1", "product": "CS(=O)(=O)COc1c[c]cc(C(F)(F)F)c1 + [H]", "bond_dissociation_enthalpy_kj_per_mol": 474.8}
{"substituent": "formyl", "molecule": "O=CCOc1cccc(C(F)(F)F)c1", "product": "O=CCOc1c[c]cc(C(F)(F)F)c1 + [H]", "bond_dissociation_enthalpy_kj_per_mol": 474.7}
{"substituent": "carbamoyl", "molecule": "NC(=O)COc1cccc(C(F)(F)F)c1", "product": "NC(=O)COc1c[c]cc(C(F)(F)F)c1 + [H]", "bond_dissociation_enthalpy_kj_per_mol": 474.2}
{"substituent": "cyclopropyl", "molecule": "FC(F)(F)c1cccc(OCC2CC2)c1", "product": "FC(F)(F)c1c[c]cc(OCC2CC2)c1 + [H]", "bond_dissociation_enthalpy_kj_per_mol": 473.5}
{"substituent": "fluoro", "molecule": "FCOc1cccc(C(F)(F)F)c1", "product": "FCOc1c[c]cc(C(F)(F)F)c1 + [H]", "bond_dissociation_enthalpy_kj_per_mol": 474.6}
{"substituent": "chloro", "molecule": "FC(F)(F)c1cccc(OCCl)c1", "product": "FC(F)(F)c1c[c]cc(OCCl)c1 + [H]", "bond_dissociation_enthalpy_kj_per_mol": 474.8}
{"substituent": "aminomethyl", "molecule": "NCCOc1cccc(C(F)(F)F)c1", "product": "NCCOc1c[c]cc(C(F)(F)F)c1 + [H]", "bond_dissociation_enthalpy_kj_per_mol": 473.8}
{"substituent": "ethynyl", "molecule": "C#CCOc1cccc(C(F)(F)F)c1", "product": "C#CCOc1c[c]cc(C(F)(F)F)c1 + [H]", "bond_dissociation_enthalpy_kj_per_mol": 474.1}

{"substituent": "acetoxy", "molecule": "CC(=O)Oc1ccc(C(C)=O)nn1", "product": "CC(=O)Oc1[c]cc(C(C)=O)nn1 + [H]", "bond_dissociation_enthalpy_kj_per_mol": 471.2}
{"substituent": "nitro", "molecule": "CC(=O)c1ccc([N+](=O)[O-])nn1", "product": "CC(=O)c1c[c]c([N+](=O)[O-])nn1 + [H]", "bond_dissociation_enthalpy_kj_per_mol": 477.9}
{"substituent": "acetyl", "molecule": "CC(=O)c1ccc(C(C)=O)nn1", "product": "CC(=O)c1[c]cc(C(C)=O)nn1 + [H]", "bond_dissociation_enthalpy_kj_per_mol": 476.9}
{"substituent": "carboxy", "molecule": "CC(=O)c1ccc(C(=O)O)nn1", "product": "CC(=O)c1c[c]c(C(=O)O)nn1 + [H]", "bond_dissociation_enthalpy_kj_per_mol": 480.6}
{"substituent": "dimethylamino", "molecule": "CC(=O)c1ccc(N(C)C)nn1", "product": "CC(=O)c1c[c]c(N(C)C)nn1 + [H]", "bond_dissociation_enthalpy_kj_per_mol": 456.4}
{"substituent": "methoxy", "molecule": "COc1ccc(C(C)=O)nn1", "product": "COc1[c]cc(C(C)=O)nn1 + [H]", "bond_dissociation_enthalpy_kj_per_mol": 473.2}
{"substituent": "bromo", "molecule": "CC(=O)c1ccc(Br)nn1", "product": "CC(=O)c1c[c]c(Br)nn1 + [H]", "bond_dissociation_enthalpy_kj_per_mol": 472.1}
{"substituent": "isopropyl", "molecule": "CC(=O)c1ccc(C(C)C)nn1", "product": "CC(=O)c1c[c]c(C(C)C)nn1 + [H]", "bond_dissociation_enthalpy_kj_per_mol": 463.4}